## Electron affinities of radicals (calculated, isolated molecules, 298.15 K, machine-learned potential, ±0.02 eV)

{"radical": "O=C([S])C=CC(O)F", "anion": "O=C([S-])C=CC(O)F", "electron_affinity_ev": 3.534}
{"radical": "[O]C(F)C=CC(=O)S", "anion": "O=C(S)C=CC([O-])F", "electron_affinity_ev": 3.391}
{"radical": "[CH2]C(=O)OCNS(=O)(=O)c1cccc([N+](=O)[O-])c1", "anion": "[CH2-]C(=O)OCNS(=O)(=O)c1cccc([N+](=O)[O-])c1", "electron_affinity_ev": 2.906}
{"radical": "CC(=O)OC[N]S(=O)(=O)c1cccc([N+](=O)[O-])c1", "anion": "CC(=O)OC[N-]S(=O)(=O)c1cccc([N+](=O)[O-])c1", "electron_affinity_ev": 3.946}
{"radical": "CO[CH]C(=O)NCCO", "anion": "CO[CH-]C(=O)NCCO", "electron_affinity_ev": 1.560}
{"radical": "COCC(=O)[N]CCO", "anion": "COCC(=O)[N-]CCO", "electron_affinity_ev": 3.238}
{"radical": "COCC(=O)NCC[O]", "anion": "COCC(=O)NCC[O-]", "electron_affinity_ev": 2.494}